# Enthalpies of isomers, computed (gas phase, 298.15 K)

## C11H12O4 (±0.7 kcal/mol)

isomer: ΔH relative to the lowest isomer listed (kcal/mol)
O=C(O)CCc1cccc(CC(=O)O)c1: 0.0
CC(=O)OCc1cccc(CC(=O)O)c1: 9.0
COC(=O)c1cccc(COC(C)=O)c1: 17.1
COC(=O)c1cccc(OCC(C)=O)c1: 35.5

## C7H11BO3S (±0.2 kcal/mol)

C=C[C@H](S/C=C/C(C)=O)B(O)O: 0.0
C=C[C@H](S/C=C\C(C)=O)B(O)O: 0.1

## C6H7FO3 (±0.2 kcal/mol)

COC(=O)/C=C/[C@H](F)C=O: 0.0
COC(=O)/C=C\[C@H](F)C=O: 1.1

## C7H6N4O3 (±0.6 kcal/mol)

O=C(Nc1ccon1)Nc1ccno1: 0.0
ONc1ccc(Oc2ccno2)nn1: 51.1
C=C(c1nnncc1C(C)=O)[N+](=O)[O-]: 73.7
C#Cc1nnc(CCO)nc1[N+](=O)[O-]: 89.8

## C7H16N2O2S2 (±0.2 kcal/mol)

CS[C@]1(C)CCS[C@@H]([C@H](O)NO)N1: 0.0
CS[C@]1(C)CCS[C@H]([C@@H](O)NO)N1: 1.1
CS[C@]1(C)CCS[C@H]([C@H](O)NO)N1: 3.2

## C8H7NO (±0.2 kcal/mol)

N#C[C@@H]1C=C[C@H](C=O)C=C1: 0.0
N#C[C@@H]1C=C[C@@H](C=O)C=C1: 0.0

## C9H10N2O (±0.5 kcal/mol)

C=CNC(=O)Nc1ccccc1: 0.0
NCC(=O)/C=C/c1ccncc1: 21.3
C/N=C(/C=O)Cc1ccncc1: 27.0
C=Cc1ccc(NO)c(C=C)n1: 64.8

## C11H19FN2O4 (±0.8 kcal/mol)

C=C(C(C)=O)[C@]1([C@H](F)COCN)CCO[C@H](N)O1: 0.0
CC(C)[C@H]1CC[C@@H](/C=N/O)[C@@H](F)[C@H](O)[C@@H]1[N+](=O)[O-]: 62.0